## Calculated geometry (gas phase, Å, at the energy minimum)

31
C10H16N2O2S
N -0.729 1.190 0.568
H 1.459 -3.125 1.468
H 2.487 0.271 0.337
H 1.525 -1.760 -2.633
H 1.860 -3.451 -2.248
H -3.277 1.590 1.619
H 2.635 -1.971 -0.404
C -3.596 1.401 0.599
N -0.539 -1.073 -0.171
C 0.611 1.282 0.629
O -3.370 -1.149 1.040
H 1.533 3.367 -0.960
C 1.231 -3.369 0.431
H -3.244 2.175 -0.074
H 0.220 -2.809 -2.072
C 0.989 3.651 -0.060
C -1.199 0.019 0.174
C 0.795 -0.985 -0.114
S -2.985 -0.166 0.073
C 1.410 0.198 0.290
C 1.175 2.607 1.041
H 1.354 4.622 0.268
O -3.317 -0.342 -1.308
H -4.678 1.298 0.543
H 2.231 2.494 1.282
C 1.574 -2.211 -0.504
C 1.278 -2.578 -1.957
H 1.801 -4.255 0.153
H 0.170 -3.600 0.360
H -0.065 3.746 -0.315
H 0.656 2.931 1.943
SMILES: CCc1cc(C(C)C)nc(S(C)(=O)=O)n1

32
C11H16N2O3
C 2.244 -1.682 -1.399
H -2.590 0.335 -0.198
H -1.684 -1.003 -0.894
C -1.643 -0.202 -0.162
H 1.762 1.174 1.044
H 0.250 -1.321 -2.096
C -1.120 -2.136 1.240
O -0.395 1.790 0.447
O -0.846 1.261 -1.777
C 0.826 0.036 -0.521
C 0.103 2.165 -2.329
H -1.160 -0.202 1.886
H -0.331 2.524 -3.257
O -1.232 -2.914 0.312
C -0.509 0.760 -0.512
H -2.346 2.117 1.111
H 0.284 3.004 -1.658
H -0.946 -3.582 2.785
C -0.623 -2.563 2.597
H 2.418 -2.507 -2.077
C 3.050 -0.363 0.266
H 1.048 1.663 -2.537
C -1.538 2.622 0.580
C 1.867 0.366 0.337
H -1.902 2.952 -0.392
H -0.971 -1.911 3.396
N 3.255 -1.374 -0.580
H 0.467 -2.546 2.582
H -1.217 3.482 1.160
N -1.423 -0.807 1.128
C 1.026 -1.016 -1.410
H 3.875 -0.120 0.924
SMILES: COC(CNC(C)=O)(OC)c1ccncc1

23
C10H10O2S
H 0.904 0.397 -0.893
C 2.230 4.292 0.961
O -1.448 -2.591 0.494
C 1.332 4.032 -0.036
H -0.086 -1.129 1.601
H -1.815 -4.917 -0.579
C 1.120 2.090 1.238
C -2.333 -4.276 -1.288
H -0.086 2.409 -0.527
H -2.548 -4.813 -2.205
H -3.249 -3.911 -0.832
O -1.498 -3.181 -1.672
C -1.115 -2.391 -0.650
S 2.298 3.016 2.095
C -0.263 -1.297 -1.151
H 0.713 0.714 2.850
H -0.114 -1.280 -2.221
C 0.693 2.776 0.124
H 1.126 4.716 -0.844
H 2.850 5.163 1.086
C 0.315 -0.355 -0.382
C 0.277 -0.267 1.063
C 0.696 0.804 1.770
SMILES: COC(=O)/C=C\C=C/c1cccs1

16
C4H7BrO3S
H -1.528 -0.993 -0.350
H -0.813 0.769 2.873
C -1.201 0.371 1.944
O 0.974 -0.547 1.677
C -0.458 -0.866 -0.191
H 2.102 -0.646 -1.795
H 0.070 -1.789 -0.418
H -1.642 1.142 1.320
C 1.786 0.305 -1.377
S 0.025 0.373 -1.386
O -0.445 -0.054 -2.668
H 2.111 1.128 -2.009
H 2.145 0.432 -0.360
O -0.384 1.640 -0.850
Br -2.616 -0.885 2.387
C -0.125 -0.378 1.204
SMILES: CS(=O)(=O)CC(=O)CBr

18
C6H7NO4
H -2.854 -1.443 -1.089
C 0.578 0.048 2.631
O 2.044 0.488 -1.818
O 0.177 0.301 -3.030
O 0.206 -0.594 1.492
H -1.313 -2.191 -1.600
H 1.269 2.276 0.331
H -0.754 0.170 -2.796
H -1.624 -1.874 0.129
C 0.878 0.241 -1.898
C 0.445 0.275 0.473
O -1.284 -0.190 -1.035
C -1.790 -1.521 -0.886
H 0.436 -0.499 3.544
H 1.436 1.996 3.062
C 1.062 1.283 2.350
C 0.966 1.438 0.932
N 0.122 -0.204 -0.793
SMILES: CON(C(=O)O)c1ccco1

19
C5H10Cl2O2
O 1.796 -0.728 0.437
H 2.372 -1.497 0.384
C 0.057 1.412 -0.478
H -0.823 -2.640 -0.450
C 0.603 -1.033 -0.265
H 0.226 1.324 -1.553
Cl -2.453 2.258 -1.141
C 0.053 -2.385 0.139
H -0.562 3.483 -0.509
H 0.783 -1.028 -1.345
C -0.944 2.513 -0.208
H 0.330 0.141 1.869
H -0.185 -2.410 1.197
Cl 1.276 -3.658 -0.160
H -1.228 2.537 0.839
O -0.557 0.140 1.493
H -1.365 -0.186 -0.323
H 1.008 1.687 -0.015
C -0.387 0.071 0.088
SMILES: O[C@@H](CCl)[C@@H](O)CCCl